**Conformers, computed (isolated molecules, atoms numbered as in the SMILES, hydrogens last, ±0.004 eV)**

**C=CCCC(=O)OC(=O)CCF**

conformer: shape | relative energy (eV)
1: C1-C2-C3-C4 117°; C2-C3-C4-C5 -57°; C3-C4-C5-O6 124°; C4-C5-O7-C8 171°; C5-O7-C8-O9 129° | 0.000
2: C1-C2-C3-C4 115°; C2-C3-C4-C5 -62°; C3-C4-C5-O6 -69°; C4-C5-O7-C8 -166°; C5-O7-C8-O9 -149° | 0.010
3: C1-C2-C3-C4 -1°; C2-C3-C4-C5 177°; C3-C4-C5-O6 -21°; C4-C5-O7-C8 38°; C5-O7-C8-O9 15° | 0.018
4: C1-C2-C3-C4 -120°; C2-C3-C4-C5 180°; C3-C4-C5-O6 -19°; C4-C5-O7-C8 38°; C5-O7-C8-O9 16° | 0.021
5: C1-C2-C3-C4 110°; C2-C3-C4-C5 -70°; C3-C4-C5-O6 -32°; C4-C5-O7-C8 45°; C5-O7-C8-O9 10° | 0.025

**OC[C@@H]1C=CCCC1**

1: H9-O1-C2-C3 -52°; O1-C2-C3-C4 62° | 0.000
2: H9-O1-C2-C3 -54°; O1-C2-C3-C4 62° | 0.025
3: H9-O1-C2-C3 -64°; O1-C2-C3-C4 -61° | 0.028
4: H9-O1-C2-C3 176°; O1-C2-C3-C4 -65° | 0.028
5: H9-O1-C2-C3 68°; O1-C2-C3-C4 -55° | 0.049

**CS(=O)(=O)[C@H]1CC[C@@H](CO)CC1**

1: C1-S2-C5-C6 174°; C7-C8-C9-O10 -62°; C8-C9-O10-H24 177°; S2 on C5 equatorial; C9 on C8 axial | 0.000
2: C1-S2-C5-C6 176°; C7-C8-C9-O10 -177°; C8-C9-O10-H24 66°; S2 on C5 equatorial; C9 on C8 axial | 0.007
3: C1-S2-C5-C6 -67°; C7-C8-C9-O10 -177°; C8-C9-O10-H24 179°; S2 on C5 equatorial; C9 on C8 axial | 0.018
4: C1-S2-C5-C6 -64°; C7-C8-C9-O10 64°; C8-C9-O10-H24 -180°; S2 on C5 equatorial; C9 on C8 axial | 0.029
5: C1-S2-C5-C6 174°; C7-C8-C9-O10 -174°; C8-C9-O10-H24 -84°; S2 on C5 equatorial; C9 on C8 axial | 0.031